**Heats of reaction, computed (isolated molecules, 298.15 K, machine-learned potential, ±0.03 eV)**

reaction	ΔH (eV)
COC(C)(C)C + ClCl = COC(C)(C)CCl + Cl	-1.218
COC(C)(C)C + ClCl = CC(C)(C)OCCl + Cl	-1.392
COC(C)(C)C + C = CC + COC(C)C	0.227
NCC=CC(=O)CCO + CN = CN=C(C=CCN)CCO + O	0.045
NCC=CC(=O)CCO + BrBr = NCC(Br)C(Br)C(=O)CCO	-1.120
NCC=CC(=O)CCO = NCC=CC(=O)CC=O + [H][H]	0.889
NCC=CC(=O)CCO + Br = NCCC(Br)C(=O)CCO	-0.699
NCC=CC(=O)CCO + CO = COC(O)(C=CCN)CCO	-0.289
NCC=CC(=O)CCO + NO = NCC=CC(CCO)=NO + O	-0.446
NCC=CC(=O)CCO + ClCl = NCC=CC(=O)C(Cl)CO + Cl	-1.200
NCC=CC(=O)CCO + O = NCCC(O)C(=O)CCO	-0.436
O=C(O)COC(=O)CS + O = O=C(O)CO + O=C(O)CS	0.074
O=C(O)COC(=O)CS + ClCl = O=C(CS)OC(Cl)C(=O)O + Cl	-0.999
O=C(O)COC(=O)CS + CO = COC(=O)COC(=O)CS + O	-0.230
O=C(O)COC(=O)CS + CN = CNC(=O)COC(=O)CS + O	-0.378
O=C(O)COC(=O)CS + C = CCOC(=O)CS + O=CO	0.250
O=C(O)COC(=O)CS = COC(=O)CS + O=C=O	-0.334
O=C(O)COC(=O)CS + ClCl = O=C(O)COC(=O)C(S)Cl + Cl	-1.035
O=C(O)COC(=O)CS + C = CC(=O)OCC(=O)O + CS	0.035
O=CNC(=O)NF + O = NC=O + O=C(O)NF	0.046
O=CNC(=O)NF + OO = O=C(O)NC(=O)NF + O	-3.644
O=CNC(=O)NF + O = NC(=O)NF + O=CO	0.082